**Computed deprotonation enthalpies (isolated molecules, 298.15 K, from a machine-learned potential, ±0.5 kcal/mol)**

OB(O)c1cnoc1:

| ion formed | atom | deprotonation enthalpy (kcal/mol) |
| --- | --- | --- |
| [O-]B(O)c1cnoc1 | O | 344.9 |

OB(O)c1cocn1:

| ion formed | atom | deprotonation enthalpy (kcal/mol) |
| --- | --- | --- |
| [O-]B(O)c1cocn1 | O | 349.9 |

OB(O)c1csc(S)c1:

| ion formed | atom | deprotonation enthalpy (kcal/mol) |
| --- | --- | --- |
| OB(O)c1csc([S-])c1 | S | 332.0 |
| [O-]B(O)c1csc(S)c1 | O | 348.6 |